# Calculated bonds broken and formed (gas phase, 298.15 K, bond dissociation enthalpies in kJ/mol, from a machine-learned potential, ±2 kJ/mol)

O=[N+]([O-])CCCC(F)(F)F + water (O) → OC(F)(F)F + CCC[N+](=O)[O-]; broken C-C in O=[N+]([O-])CCCC(F)(F)F 421.1, O-H in water (O) 496.4; formed C-O in OC(F)(F)F 479.6, C-H in CCC[N+](=O)[O-] 427.2; ΔH 917.5 - 906.8 = 10.7 kJ/mol

CC(=O)c1ncnnc1C(=O)C1(C(C)=O)OCCC1F + chloromethane (CCl) → CC(=O)c1ncnnc1C(=O)C1(C)OCCC1F + acetyl chloride (CC(=O)Cl); broken C-C in CC(=O)c1ncnnc1C(=O)C1(C(C)=O)OCCC1F 280.2, C-Cl in chloromethane (CCl) 349.7; formed C-C in CC(=O)c1ncnnc1C(=O)C1(C)OCCC1F 314.2, C-Cl in acetyl chloride (CC(=O)Cl) 352.4; ΔH 629.9 - 666.6 = -36.7 kJ/mol

O=C(OCCl)OCC(F)(F)F + chloromethane (CCl) → CCOC(=O)OCC(F)(F)F + chlorine (ClCl); broken C-Cl in O=C(OCCl)OCC(F)(F)F 346.4, C-Cl in chloromethane (CCl) 349.7; formed C-C in CCOC(=O)OCC(F)(F)F 383.1, Cl-Cl in chlorine (ClCl) 242.0; ΔH 696.1 - 625.1 = 71.0 kJ/mol